Calculated forces (meV/Å, ±9) and positions (Å), distorted molecules. Atoms in the order of the SMILES, hydrogens last

O=C(NCO)NB(O)O

Energy above the relaxed shape: 1227 meV

atom Fx Fy Fz x y z
O1 3794 -1560 -3371 0.931 -0.204 -0.750
C2 -3962 1847 3392 0.165 0.133 0.065
N3 7316 78 -6014 0.484 0.386 1.374
C4 812 4161 2871 1.844 -0.081 1.643
O5 -374 -2506 -1997 2.171 -1.374 1.587
N6 -2769 -265 -3359 -1.131 0.365 -0.206
B7 2339 -5 2442 -1.793 0.162 -1.594
O8 211 302 -523 -1.014 -0.319 -2.581
O9 729 197 2046 -3.101 0.473 -1.665
H10 -5787 -1360 5767 -0.125 0.242 1.998
H11 -309 -359 -337 2.523 0.569 1.075
H12 -328 -196 -583 2.058 0.227 2.695
H13 200 -118 984 2.107 -1.602 0.630
H14 59 274 860 -1.772 0.721 0.462
H15 -879 -230 161 -0.058 -0.280 -2.347
H16 -1051 -259 -2343 -3.415 0.373 -2.520

C=C(/C=C/C(C)(C)C)CO

Energy above the relaxed shape: 618 meV

atom Fx Fy Fz x y z
C1 6 19 -17 3.175 -1.239 0.657
C2 28 -23 -30 2.287 -0.349 0.185
C3 -23 35 -5 0.852 -0.626 0.244
C4 -2 -43 14 -0.106 0.208 -0.182
C5 -5 24 18 -1.590 -0.041 -0.148
C6 -15 19 -12 -2.123 0.029 -1.582
C7 -6 -44 -5 -2.239 1.077 0.676
C8 -24 22 10 -1.948 -1.391 0.459
C9 85 -101 207 2.775 0.942 -0.412
O10 1183 -596 4814 2.367 2.088 0.328
H11 -4 1 14 2.854 -2.179 1.086
H12 3 -5 -2 4.238 -1.047 0.610
H13 -3 -3 1 0.581 -1.585 0.671
H14 11 6 -1 0.182 1.176 -0.580
H15 7 0 1 -3.209 -0.077 -1.589
H16 11 -15 -9 -1.696 -0.765 -2.194
H17 -1 -3 8 -1.873 0.985 -2.045
H18 2 3 5 -1.891 1.047 1.709
H19 11 7 -2 -3.325 0.967 0.675
H20 -3 19 -4 -1.993 2.055 0.263
H21 6 -18 -11 -1.516 -2.211 -0.114
H22 3 -3 6 -1.597 -1.468 1.488
H23 13 1 -6 -3.032 -1.518 0.464
H24 8 -16 -12 3.863 0.907 -0.500
H25 -39 54 5 2.360 1.080 -1.410
H26 -1253 658 -4987 2.657 1.911 1.427

N#Cc1ccc([C@H]2NC(=O)[C@H]2CO)cc1

Energy above the relaxed shape: 3530 meV

atom Fx Fy Fz x y z
N1 -2380 -2919 5466 2.962 3.039 -3.654
C2 1727 2580 -6230 2.470 2.460 -2.679
C3 2319 1523 1569 1.697 1.638 -1.779
C4 -3059 2134 -2247 2.471 0.714 -1.041
C5 -1135 -3864 5474 1.903 0.099 -0.038
C6 -3413 1796 -685 0.652 0.489 0.441
C7 3517 -4057 3532 -0.163 -0.213 1.491
N8 1666 742 -2001 -1.356 0.156 2.276
C9 -3033 2556 962 -2.082 -0.939 1.790
O10 782 -1014 -364 -3.279 -1.092 1.919
C11 1763 -3669 -1711 -0.931 -1.519 1.095
C12 -4958 -1109 5088 -1.075 -1.911 -0.428
O13 -2078 1417 1426 -2.077 -2.964 -0.568
C14 3074 -2332 705 -0.081 1.541 -0.205
C15 1030 -2095 -462 0.529 2.159 -1.243
H16 4175 -1093 -1330 3.386 0.550 -1.362
H17 -362 1731 -1350 2.361 -0.776 0.580
H18 -548 993 -1794 0.562 -0.614 2.339
H19 -1134 -203 303 -1.468 1.126 2.522
H20 -154 2084 259 -0.620 -2.569 1.484
H21 4615 -1713 -1784 -0.309 -2.352 -0.837
H22 -1213 3389 -2695 -1.355 -1.059 -0.851
H23 2734 -511 -1280 -2.967 -2.692 -0.102
H24 -2144 849 778 -1.055 1.687 0.070
H25 -1789 2785 -1630 0.106 2.881 -1.792

CS(=O)(=O)O[C@H]1C[C@@H](O)CO1

Energy above the relaxed shape: 1637 meV

atom Fx Fy Fz x y z
C1 2188 -190 -1176 -1.717 -0.711 1.991
S2 -3411 5225 4825 -2.237 0.067 0.507
O3 2395 -2605 -1765 -2.978 1.276 0.988
O4 -1115 -2342 -2384 -2.926 -0.843 -0.270
O5 -189 190 1176 -0.940 0.552 -0.221
C6 5419 3394 -100 -0.237 -0.453 -0.929
C7 3558 -3994 2420 0.707 0.442 -1.840
C8 -2716 -496 -35 1.928 0.714 -0.745
O9 -325 223 -70 1.603 1.852 0.057
C10 3844 356 -1534 1.841 -0.581 0.103
O11 -4640 -933 -770 0.685 -1.220 -0.146
H12 -153 -402 220 -1.126 0.065 2.489
H13 -173 -35 -195 -2.556 -1.048 2.581
H14 -603 335 951 -1.037 -1.513 1.602
H15 -2109 -2675 -1498 -0.912 -0.984 -1.442
H16 -1022 1119 155 1.223 -0.285 -2.540
H17 -843 1380 -874 0.336 1.328 -2.224
H18 -593 676 139 2.935 0.774 -1.184
H19 1551 -436 -604 0.634 1.890 0.280
H20 -675 691 -34 2.673 -1.295 -0.178
H21 -391 518 1150 2.046 -0.389 1.126